## Computed electron affinities of radicals (gas phase, 298.15 K, machine-learned potential, ±2 kJ/mol)

radical,anion,electron affinity (kJ/mol)
COP(=O)(CC[O])OC,COP(=O)(CC[O-])OC,227
COP(=O)(C[S])OC,COP(=O)(C[S-])OC,254